Bonds broken and formed (computed, gas phase, 298.15 K, bond dissociation enthalpies in kJ/mol, from a machine-learned potential, ±1.9 kJ/mol):

CC(=O)S(C)(=O)=O + N (ammonia) -> CS(N)(=O)=O + CC=O (acetaldehyde)
Broken: S-C in CC(=O)S(C)(=O)=O 248, N-H in N (ammonia) 449
Formed: S-N in CS(N)(=O)=O 328, C-H in CC=O (acetaldehyde) 373
ΔH = 697 - 701 = -4 kJ/mol